# Geometry, computed (gas phase, Å, at the energy minimum)

32
C12H19P
H -1.66 -1.30 2.97
H 2.13 2.26 2.41
H -0.20 -1.76 1.04
H 4.67 0.41 -0.16
C -2.02 -1.11 1.97
H 1.57 -0.47 -0.23
H 0.65 2.15 1.47
C 1.71 0.42 -0.86
C 0.38 0.92 -1.40
H -3.94 -0.40 2.62
C -3.75 -0.38 0.48
H 2.36 0.12 -1.69
C 4.02 0.65 0.68
H 1.45 0.67 2.01
C -0.33 -0.08 -2.31
C -1.64 -1.14 -0.42
H -3.29 -0.46 -1.61
H -4.75 0.01 0.32
P 2.62 1.69 0.11
C 1.62 1.68 1.64
C -2.93 -0.64 -0.61
H 0.15 -1.92 -1.28
C -0.74 -1.38 -1.61
H 4.62 1.21 1.41
H -1.25 -2.02 -2.33
H 3.68 -0.27 1.15
H 0.32 -0.32 -3.15
H -0.28 1.18 -0.57
H 0.55 1.85 -1.96
C -1.20 -1.37 0.88
C -3.30 -0.61 1.77
H -1.23 0.39 -2.72
SMILES: CP(C)CCCCc1ccccc1

24
C6H15OPS
H 1.05 0.72 1.36
H -5.23 0.23 0.72
H 3.82 0.40 1.32
H -4.08 0.72 1.99
H -0.37 1.66 -0.50
C -4.21 0.11 1.09
H -4.00 -0.93 1.28
S -3.11 0.70 -0.20
H -1.54 0.92 1.57
C -0.39 0.60 -0.25
H 1.40 -0.35 -2.60
C 3.71 -0.13 0.38
H 3.14 -0.57 -2.57
H 0.95 -0.87 0.61
H 4.65 -0.07 -0.16
H 3.48 -1.18 0.58
C -1.57 0.31 0.66
C 2.24 -0.59 -1.96
H 2.11 -1.59 -1.55
P 2.39 0.67 -0.63
O -3.22 -0.27 -1.32
C 0.93 0.20 0.40
H -0.53 0.05 -1.18
H -1.62 -0.74 0.94
SMILES: CP(C)CCC[S@](C)=O

22
C5H15PSi
H 3.29 -0.76 -0.28
H 2.13 1.42 -1.05
H -3.81 0.86 2.98
C -1.55 0.09 1.57
H -1.60 -0.63 -0.46
H -4.19 -0.05 0.78
H -1.57 -0.90 2.04
H 3.48 -1.42 -1.91
Si -3.29 0.80 1.60
C 2.83 -1.39 -1.03
H 2.21 1.00 -2.78
H -0.91 0.72 2.20
C 0.45 -0.59 0.17
H -0.95 0.98 -0.30
C -0.96 -0.01 0.17
H -3.29 2.16 1.03
H 0.43 -1.59 0.62
C 1.59 0.96 -1.88
P 1.16 -0.79 -1.52
H 0.68 1.53 -2.08
H 1.12 0.03 0.78
H 2.75 -2.41 -0.64
SMILES: CP(C)CCC[SiH3]